A distorted molecule, calculated positions (bohr) and forces (hartree/bohr, ±0.00018). Atoms in the order of the SMILES, hydrogens last

C=C(C)/C(CC(=O)OC)=N/O

Energy above the relaxed shape: 0.0309 hartree

atom x y z Fx Fy Fz
C1 -2.595 2.965 1.098 -0.0008 0.0000 0.0013
C2 -1.302 2.540 -1.037 0.0007 0.0003 -0.0010
C3 -0.285 4.667 -2.611 0.0007 -0.0001 0.0003
C4 -0.816 -0.056 -1.909 -0.0011 -0.0009 0.0001
C5 -1.740 -2.275 -0.401 -0.0112 -0.0005 -0.0034
C6 -0.406 -2.565 2.105 -0.1648 -0.0203 0.0151
O7 -1.437 -3.060 4.074 -0.0257 -0.0067 0.0204
O8 1.792 -2.287 1.892 0.2365 0.0278 -0.0106
C9 3.486 -2.514 4.167 -0.0280 -0.0015 -0.0054
N10 0.415 -0.248 -3.994 0.0004 0.0011 0.0003
O11 0.831 -2.758 -4.699 0.0004 -0.0007 -0.0003
H12 -2.931 4.878 1.733 0.0001 -0.0002 -0.0003
H13 -3.341 1.461 2.261 0.0002 -0.0001 -0.0002
H14 -1.046 4.593 -4.520 -0.0001 0.0000 -0.0002
H15 1.763 4.533 -2.781 -0.0005 0.0001 -0.0001
H16 -0.774 6.474 -1.760 0.0000 -0.0001 0.0000
H17 -3.748 -2.099 -0.006 -0.0007 0.0002 -0.0013
H18 -1.433 -3.999 -1.473 -0.0003 0.0000 0.0000
H19 5.435 -2.134 3.674 -0.0051 0.0016 -0.0123
H20 3.278 -4.417 4.910 -0.0007 0.0012 -0.0011
H21 2.809 -1.167 5.563 0.0001 -0.0013 -0.0015
H22 1.747 -2.565 -6.252 -0.0002 0.0000 0.0000

Bond to hydrogen, length, relaxed length, force on H away from its neighbour:
C1–H12 2.043 2.043 -0.0003
C1–H13 2.042 2.042 -0.0001
C3–H14 2.056 2.056 0.0002
C3–H15 2.059 2.059 -0.0005
C3–H16 2.056 2.056 -0.0001
C5–H17 2.054 2.054 0.0005
C5–H18 2.053 2.053 0.0000
C9–H19 2.046 2.046 -0.0016
C9–H20 2.053 2.053 -0.0014
C9–H21 2.055 2.055 -0.0019
O11–H22 1.813 1.813 -0.0001